# Computed conformers (gas phase, atoms numbered as in the SMILES, hydrogens last, from a machine-learned potential, ±0.4 kJ/mol)

## CN[C@@H]1CO[C@@]2(S(N)(=O)=O)[C@@H](OC(F)(F)F)CC[C@]12N(C)C

conformer  shape                                                                                                                              energy above the lowest (kJ/mol)
1          C1-N2-C3-C4 -170°; O5-C6-S7-N8 50°; C6-S7-N8-H30 -51°; C6-C11-O12-C13 -104°; C11-O12-C13-F14 -65°; hydrogen bond N2-H···O9 2.00 Å  0.00
2          C1-N2-C3-C4 -70°; O5-C6-S7-N8 51°; C6-S7-N8-H30 78°; C6-C11-O12-C13 -104°; C11-O12-C13-F14 174°; hydrogen bond N2-H···O10 2.00 Å   2.82
3          C1-N2-C3-C4 -170°; O5-C6-S7-N8 55°; C6-S7-N8-H30 -81°; C6-C11-O12-C13 -103°; C11-O12-C13-F14 -63°; hydrogen bond N2-H···O9 2.00 Å  4.86
4          C1-N2-C3-C4 -70°; O5-C6-S7-N8 56°; C6-S7-N8-H30 -80°; C6-C11-O12-C13 -102°; C11-O12-C13-F14 178°; hydrogen bond N2-H···O9 2.00 Å   7.92

## CN[C@@H]1CO[C@@]2(S(N)(=O)=O)[C@H](OC(F)(F)F)CC[C@@]12N(C)C

conformer  shape                                                                                                                                                             energy above the lowest (kJ/mol)
1          C1-N2-C3-C4 -66°; O5-C6-S7-N8 58°; C6-S7-N8-H30 73°; C6-C11-O12-C13 148°; C11-O12-C13-F14 -69°; hydrogen bond N2-H···O9 2.06 Å                                    0.00
2          C1-N2-C3-C4 -87°; O5-C6-S7-N8 -34°; C6-S7-N8-H30 -79°; C6-C11-O12-C13 151°; C11-O12-C13-F14 60°; hydrogen bond N2-H···N20 2.12 Å; hydrogen bond N8-H···N2 2.19 Å  10.92
3          C1-N2-C3-C4 -100°; O5-C6-S7-N8 53°; C6-S7-N8-H30 134°; C6-C11-O12-C13 138°; C11-O12-C13-F14 59°; hydrogen bond N2-H···N20 2.26 Å                                  11.63
4          C1-N2-C3-C4 -163°; O5-C6-S7-N8 64°; C6-S7-N8-H30 -108°; C6-C11-O12-C13 153°; C11-O12-C13-F14 174°; hydrogen bond N2-H···O9 2.04 Å                                 18.32